**Enthalpies of isomers, calculated (gas phase, 298.15 K)**

C9H17NO (±2 kJ/mol)

isomer: relative enthalpy (kJ/mol)
O[C@@]12CCCC[C@H]1CCCN2: 0
C1CC[C@@H]2CNCC[C@H]2OC1: 93

C8H13F3N2O (±1 kJ/mol)

NN/C(=C/COC(F)(F)F)C1CCC1: 0
NN/C(=C\COC(F)(F)F)C1CCC1: 7

C6H9NO2 (±0.8 kJ/mol)

C=CC/C(=N/O)[C@@H]1CO1: 0
C=CC/C(=N\O)[C@@H]1CO1: 3

C14H17ClO (±1.1 kJ/mol)

C=C[C@@H](Cl)C[C@H](C=C)c1ccc(OC)cc1: 0
C=C[C@@H](Cl)C[C@@H](C=C)c1ccc(OC)cc1: 2